Distorted molecules: calculated positions (nm) and forces (kJ/mol/nm, ±9); atoms in the order of the SMILES, hydrogens last

CN(/C=C\[C@@H]1CO1)C[SiH3]

Energy above the relaxed shape: 159.4 kJ/mol

atom x y z Fx Fy Fz
C1 0.1983 0.1481 0.0763 1858 2619 335
N2 0.1025 0.0645 0.0214 -3197 -626 177
C3 0.0469 0.1170 -0.0999 -2558 -5095 584
C4 -0.0484 0.0492 -0.1767 1837 -131 3389
C5 -0.1167 -0.0835 -0.1267 -1647 6192 -4707
C6 -0.2280 -0.1243 -0.2116 964 -4928 3547
O7 -0.2503 -0.0608 -0.0843 -178 -1031 419
C8 -0.0030 0.0274 0.1305 254 1920 -837
Si9 0.0504 -0.1311 0.2089 -41 403 1797
H10 0.2764 0.1709 0.0043 24 -1 -320
H11 0.1671 0.2480 0.1170 -455 -514 -414
H12 0.2518 0.1068 0.1571 371 -1006 996
H13 0.0975 0.1964 -0.1343 1448 2800 -1358
H14 -0.0702 0.0969 -0.2680 -690 102 -938
H15 -0.0540 -0.1456 -0.0839 2367 -3163 2439
H16 -0.2471 -0.2387 -0.2209 47 1976 547
H17 -0.2637 -0.0744 -0.2881 -1149 2604 -3572
H18 -0.1008 0.0236 0.0803 303 -195 302
H19 -0.0135 0.1155 0.2051 352 -1259 -970
H20 0.0556 -0.2401 0.1165 -177 -633 -576
H21 0.1897 -0.1131 0.2608 -333 -40 -53
H22 -0.0433 -0.1588 0.3283 600 7 -784

C#CCC(=N)OCN

Energy above the relaxed shape: 355.4 kJ/mol

atom x y z Fx Fy Fz
C1 0.1604 -0.2474 0.2218 -2349 6972 -3202
C2 0.1236 -0.1291 0.1701 4040 -12659 5998
C3 0.1180 0.0002 0.1438 -3942 1957 -4493
C4 -0.0012 -0.0110 0.0196 4289 10671 3017
N5 -0.0651 -0.0956 -0.0284 -5096 648 -5730
O6 -0.0176 0.1271 -0.0157 -615 -679 94
C7 -0.1337 0.1555 -0.1164 1754 -1685 534
N8 -0.0934 0.0976 -0.2400 -1382 4718 93
H9 0.1722 -0.3503 0.2478 -126 99 -135
H10 0.1954 0.0430 0.0913 1943 879 -854
H11 0.0719 0.0663 0.2082 -694 1128 1623
H12 -0.0471 -0.1716 0.0135 1322 -7700 3331
H13 -0.1438 0.2703 -0.1236 93 -2094 446
H14 -0.2147 0.0927 -0.0711 254 1230 -628
H15 -0.0906 0.0044 -0.2487 55 -3696 170
H16 -0.0155 0.1436 -0.2807 454 211 -265

N[C@@H](C(=O)O)C1CC1

Energy above the relaxed shape: 326.8 kJ/mol

atom x y z Fx Fy Fz
N1 0.0501 -0.1938 0.0073 4708 3294 3494
C2 0.0557 -0.0306 0.0456 73 -3261 -1899
C3 0.1923 0.0203 0.0116 -251 279 -2637
O4 0.2184 0.1321 0.0499 1099 -1310 -487
O5 0.2564 -0.0565 -0.0898 -160 2114 2178
C6 -0.0496 0.0246 -0.0450 4106 -1923 -1112
C7 -0.1805 0.0401 -0.0032 -9701 -5952 5967
C8 -0.1057 0.1475 -0.0150 1992 11933 -854
H9 -0.0432 -0.2097 0.0068 -3457 -893 95
H10 0.0891 -0.2269 0.1014 -881 -278 -1839
H11 0.0489 0.0003 0.1478 -972 -450 782
H12 0.2014 -0.1359 -0.0933 -270 -377 -39
H13 -0.0414 0.0057 -0.1450 861 -817 -2301
H14 -0.1982 0.0017 0.1175 150 944 -3293
H15 -0.2795 0.0360 -0.0584 1661 -677 291
H16 -0.1316 0.2427 -0.0818 554 -2638 380
H17 -0.0696 0.2010 0.0683 491 11 1275

OCc1ccc(-c2ccccc2)[nH]1

Energy above the relaxed shape: 53.4 kJ/mol

atom x y z Fx Fy Fz
O1 0.3617 0.0156 0.2093 342 1579 -867
C2 0.3668 -0.0073 0.0666 491 -1264 904
C3 0.2357 -0.0544 0.0112 1754 1240 1129
C4 0.2068 -0.1627 -0.0629 -844 -864 -985
C5 0.0690 -0.1555 -0.0948 -417 1040 462
C6 0.0186 -0.0391 -0.0346 -602 -1255 -777
C7 -0.1203 0.0125 -0.0312 2547 7 1009
C8 -0.1556 0.0924 0.0776 -3988 735 -1214
C9 -0.2915 0.1451 0.0811 1547 -2162 -2889
C10 -0.3817 0.1133 -0.0269 2796 -311 1661
C11 -0.3346 0.0295 -0.1287 -1469 535 -921
C12 -0.2047 -0.0172 -0.1352 -1218 148 354
N13 0.1229 0.0188 0.0301 -308 1746 996
H14 0.3284 -0.0594 0.2545 -448 -1128 250
H15 0.4461 -0.0846 0.0504 -689 526 -330
H16 0.4020 0.0862 0.0238 -143 72 10
H17 0.2734 -0.2378 -0.0989 381 -190 67
H18 0.0116 -0.2247 -0.1523 -160 -240 -151
H19 -0.0932 0.1169 0.1582 933 52 783
H20 -0.3206 0.2068 0.1588 -574 1042 1374
H21 -0.4794 0.1521 -0.0234 -984 261 -188
H22 -0.4050 0.0092 -0.2118 559 -45 531
H23 -0.1744 -0.0792 -0.2166 276 -170 -310
H24 0.1168 0.1063 0.0869 214 -1355 -899

N#Cc1ccc([C@@H]2COC(=O)[C@@H]2N)cc1

Energy above the relaxed shape: 832.5 kJ/mol

atom x y z Fx Fy Fz
N1 0.0144 -0.5476 -0.0545 1163 6369 -1074
C2 0.0281 -0.4239 -0.0642 -1948 -8768 2073
C3 0.0064 -0.2915 -0.0301 3056 3548 -2707
C4 0.0408 -0.2252 0.0901 -4277 404 700
C5 0.0205 -0.0715 0.0833 1699 -5499 1809
C6 0.0398 -0.0101 -0.0384 1762 -1575 2608
C7 0.0622 0.1277 -0.0387 -1607 6713 4839
C8 0.1235 0.1943 0.1177 4065 1879 -7455
O9 0.0290 0.2101 0.1982 -5745 141 5376
C10 -0.1110 0.2118 0.1443 10229 437 -5095
O11 -0.2001 0.2058 0.2084 -6798 -311 4677
C12 -0.0752 0.2178 -0.0022 -2552 -10553 -616
N13 -0.1891 0.1455 -0.0814 7457 -4164 -915
C14 0.0753 -0.0869 -0.1507 -2591 7038 -1495
C15 0.0307 -0.2080 -0.1589 -126 -4230 1818
H16 0.0130 -0.2853 0.1974 1356 1765 -2951
H17 0.0318 -0.0530 0.1913 -546 1820 -870
H18 0.1139 0.1861 -0.1127 142 -608 -676
H19 0.2056 0.1372 0.1473 962 -1266 872
H20 0.1693 0.2993 0.0846 -612 -1733 282
H21 -0.0682 0.3041 -0.0389 706 6867 -2560
H22 -0.2640 0.1877 -0.0591 -6939 3374 1814
H23 -0.1974 0.0406 -0.0560 304 2491 -252
H24 0.0584 0.0009 -0.2320 1444 -2843 426
H25 0.0449 -0.2496 -0.2550 -604 -1299 -627

CC#CC[C@@H](C#N)[C@@H]1CO1

Energy above the relaxed shape: 584.1 kJ/mol

atom x y z Fx Fy Fz
C1 -0.1134 -0.0202 -0.3374 -2650 -3503 3549
C2 -0.0575 0.0388 -0.2085 -843 -358 -260
C3 -0.0267 0.0719 -0.0934 -3052 -3201 -10432
C4 0.0284 0.1457 -0.0048 1589 3329 8953
C5 0.0013 0.0498 0.1249 4981 2417 1839
C6 -0.1357 0.0321 0.1561 -11744 -3851 2868
N7 -0.2684 -0.0046 0.1897 11296 3207 -2879
C8 0.1026 -0.0734 0.1103 -4252 -623 -1693
C9 0.1597 -0.1330 0.2279 2112 794 430
O10 0.2382 -0.0472 0.1144 -1113 -1261 647
H11 -0.1336 0.0412 -0.4239 670 73 -1
H12 -0.2290 -0.0711 -0.3071 2747 1847 -647
H13 -0.0677 -0.1245 -0.3456 51 1714 -873
H14 0.1263 0.1874 0.0003 1620 -1125 -698
H15 -0.0133 0.2408 0.0257 -1505 214 -379
H16 0.0525 0.1103 0.2117 -1109 -925 -986
H17 0.0474 -0.1407 0.0283 1999 973 1382
H18 0.1885 -0.2417 0.2362 -286 1470 -261
H19 0.1725 -0.0644 0.3154 -512 -1190 -561

CS(=O)(=O)c1ccc(C=O)[nH]1

Energy above the relaxed shape: 519.2 kJ/mol

atom x y z Fx Fy Fz
C1 0.0192 -0.2716 0.0665 -4713 -2220 -677
S2 -0.0213 -0.1834 -0.0805 -1537 -734 -2847
O3 0.0707 -0.2307 -0.1840 -954 455 949
O4 -0.1710 -0.1878 -0.1091 4060 437 1349
C5 0.0323 -0.0182 -0.0417 -13662 -5993 558
C6 0.1385 0.0376 -0.0471 7569 7281 528
C7 0.1008 0.1777 -0.0092 9463 501 -1187
C8 -0.0218 0.1840 0.0102 -8226 5542 2661
C9 -0.1177 0.3117 0.0639 15799 -4603 -4205
O10 -0.2222 0.3026 0.0794 -17041 -1224 2510
N11 -0.0864 0.0736 -0.0022 8113 -3995 -1495
H12 0.1228 -0.2714 0.0755 1521 294 731
H13 -0.0209 -0.3866 0.0451 1004 2923 585
H14 -0.0536 -0.2203 0.1370 1516 -900 2
H15 0.2369 0.0063 -0.0676 597 -458 -296
H16 0.1750 0.2599 0.0029 -762 -777 -183
H17 -0.0532 0.3831 0.0797 3016 4842 1099
H18 -0.1752 0.0549 -0.0010 -5763 -1374 -81

C/C=C/c1cccc(CCO)c1

Energy above the relaxed shape: 46.1 kJ/mol

atom x y z Fx Fy Fz
C1 0.1598 0.3249 0.2382 -1149 829 1131
C2 0.1054 0.2091 0.1649 -1344 -69 804
C3 0.1537 0.1640 0.0515 1836 976 -1400
C4 0.1060 0.0569 -0.0307 -745 -1941 35
C5 0.1528 0.0372 -0.1605 -683 27 -904
C6 0.1027 -0.0649 -0.2441 13 317 1308
C7 0.0103 -0.1550 -0.1935 -8 -1350 -536
C8 -0.0308 -0.1471 -0.0607 -91 786 730
C9 -0.1353 -0.2431 -0.0091 284 899 1481
C10 -0.2764 -0.1916 -0.0374 -811 -4041 -140
O11 -0.3086 -0.0763 0.0234 -50 2313 686
C12 0.0166 -0.0406 0.0202 -422 -459 -636
H13 0.1867 0.2922 0.3392 147 238 -90
H14 0.2435 0.3711 0.1903 597 31 -305
H15 0.0834 0.4072 0.2524 591 -930 -178
H16 0.0156 0.1601 0.2061 446 310 -42
H17 0.2416 0.2170 0.0084 -569 -289 342
H18 0.2163 0.1114 -0.2057 375 80 84
H19 0.1385 -0.0763 -0.3434 254 71 -642
H20 -0.0234 -0.2448 -0.2528 319 1209 471
H21 -0.1188 -0.3419 -0.0466 -102 -553 -536
H22 -0.1275 -0.2522 0.1013 114 138 -483
H23 -0.2915 -0.1949 -0.1444 -116 465 -561
H24 -0.3512 -0.2698 0.0029 1079 998 -497
H25 -0.2458 -0.0084 -0.0049 -182 -64 113
H26 -0.0204 -0.0352 0.1227 220 10 -235